Bond dissociation enthalpy by substituent (computed, isolated molecules, 298.15 K, ±2 kJ/mol)

substituent	molecule	product	bond dissociation enthalpy (kJ/mol)
tert-butyl	CC(C)(C)c1ccc(N)nn1	CC(C)(C)c1c[c]c(N)nn1 + [H]	461
benzyl	Nc1ccc(Cc2ccccc2)nn1	Nc1[c]cc(Cc2ccccc2)nn1 + [H]	462
chloro	Nc1ccc(Cl)nn1	Nc1[c]cc(Cl)nn1 + [H]	465
formyl	Nc1ccc(C=O)nn1	Nc1[c]cc(C=O)nn1 + [H]	465
hydroxy	Nc1ccc(O)nn1	Nc1[c]cc(O)nn1 + [H]	466

substituent	molecule	product	bond dissociation enthalpy (kJ/mol)
aminomethyl	NCc1ccc(F)o1	NCc1[c]cc(F)o1 + [H]	501
carboxymethyl	O=C(O)Cc1ccc(F)o1	O=C(O)Cc1[c]cc(F)o1 + [H]	502
vinyl	C=Cc1ccc(F)o1	C=Cc1[c]cc(F)o1 + [H]	502
methoxy	COc1ccc(F)o1	COc1[c]cc(F)o1 + [H]	506
cyano	N#Cc1ccc(F)o1	N#Cc1[c]cc(F)o1 + [H]	507

substituent	molecule	product	bond dissociation enthalpy (kJ/mol)
2-furyl	S=C(CCl)OCc1ccco1	[O]C(=S)CCl + [CH2]c1ccco1	194
methoxycarbonyl	COC(=O)COC(=S)CCl	[CH2]C(=O)OC + [O]C(=S)CCl	238
dimethylphosphino	CP(C)COC(=S)CCl	[CH2]P(C)C + [O]C(=S)CCl	241
H	COC(=S)CCl	[CH3] + [O]C(=S)CCl	259
methoxymethyl	COCCOC(=S)CCl	[CH2]COC + [O]C(=S)CCl	267